**Computed conformers of CC#CCNC(=O)CCC#N (gas phase, atoms numbered as in the SMILES, hydrogens last, machine-learned potential, ±0.4 kJ/mol)**

conformer	shape	energy above the lowest (kJ/mol)
1	C3-C4-N5-C6 174°; C4-N5-C6-O7 0°; N5-C6-C8-C9 179°; C6-C8-C9-C10 179°	0.0
2	C3-C4-N5-C6 -175°; C4-N5-C6-O7 3°; N5-C6-C8-C9 131°; C6-C8-C9-C10 -69°	0.8
3	C3-C4-N5-C6 175°; C4-N5-C6-O7 -2°; N5-C6-C8-C9 -141°; C6-C8-C9-C10 71°	0.9
4	C3-C4-N5-C6 175°; C4-N5-C6-O7 3°; N5-C6-C8-C9 131°; C6-C8-C9-C10 -70°	0.9
5	C3-C4-N5-C6 -111°; C4-N5-C6-O7 -7°; N5-C6-C8-C9 -179°; C6-C8-C9-C10 -180°	1.4